Isomers, computed (isolated molecules, 298.15 K)

C11H14BN5O2 (±0.3 kcal/mol)

isomer	ΔH relative to the lowest isomer listed (kcal/mol)
OB(O)[C@@H]1CCc2nn[nH]c2[C@@H]1Nc1ccccn1	0.1
OB(O)[C@@H]1CCc2nn[nH]c2[C@H]1Nc1ccccn1	0.0

C9H16NO2P (±0.6 kcal/mol)

isomer	ΔH relative to the lowest isomer listed (kcal/mol)
C=C[C@H](C[C@H](C=C)P(C)C)[N+](=O)[O-]	79.6
C=C[C@@H](N/C=C/P(C)C)C(=O)OC	17.9
C=C[C@@H](N/C=C\P(C)C)OC(C)=O	11.1
CP(C)[C@@H]1C[C@@H](C(=O)O)C[C@@H]2N[C@@H]21	0.0

C10H14 (±0.5 kcal/mol)

isomer	ΔH relative to the lowest isomer listed (kcal/mol)
C=CCCC#CC1CCC1	74.9
C#CC[C@@H]1CC[C@H]1C(=C)C	71.5
C=C/C(=C\C(=C)C)C1CC1	59.1
CC(C)(C)c1ccccc1	0.0

C8H14S (±0.19 kcal/mol)

isomer	ΔH relative to the lowest isomer listed (kcal/mol)
C=C[C@@H]1CCCC[C@@H]1S	1.5
C=C[C@@H]1CCCC[C@H]1S	0.0

C11H19NO (±0.2 kcal/mol)

isomer	ΔH relative to the lowest isomer listed (kcal/mol)
CC(=O)N[C@@H]1CC[C@@H]2CCC[C@@H]2C1	3.5
CC(=O)N[C@@H]1CC[C@@H]2CCC[C@H]2C1	0.9
CC(=O)N[C@@H]1CC[C@H]2CCC[C@H]2C1	0.6
CC(=O)N[C@@H]1CC[C@H]2CCC[C@@H]2C1	0.0

C10H17NO2 (±0.2 kcal/mol)

isomer	ΔH relative to the lowest isomer listed (kcal/mol)
CC(C)(C)C/C=C\C(=O)CC(N)=O	3.2
CC(C)(C)C/C=C/C(=O)CC(N)=O	0.0

C11H12O3 (±0.2 kcal/mol)

isomer	ΔH relative to the lowest isomer listed (kcal/mol)
CO[C@@H]1COC(=O)[C@@H]1c1ccccc1	0.5
CO[C@@H]1COC(=O)[C@H]1c1ccccc1	0.0

C12H14OS (±0.6 kcal/mol)

isomer	ΔH relative to the lowest isomer listed (kcal/mol)
Cc1ccc([C@@H]2C=C([S@@](C)=O)C2)cc1	35.4
C[S@@](=O)[C@H]1C=C(Cc2ccccc2)C1	32.3
Cc1ccc(C2=C[C@@H]([S@](C)=O)C2)cc1	28.3
C1=C[C@@H](c2cccs2)[C@H]([C@H]2CO2)CC1	24.4
OCC[C@H]1C=C[C@@H](c2cccs2)C=C1	13.0
S[C@@H]1C=CCC[C@H]1Oc1ccccc1	0.0